Calculated conformers (isolated molecules, atoms numbered as in the SMILES, hydrogens last, machine-learned potential, ±0.1 kcal/mol)

COCCC(=O)c1ccco1

| conformer | shape | ΔE (kcal/mol) |
| --- | --- | --- |
| 1 | C1-O2-C3-C4 -179°; O2-C3-C4-C5 180°; C3-C4-C5-O6 0°; C4-C5-C7-C8 180° | 0.00 |
| 2 | C1-O2-C3-C4 -173°; O2-C3-C4-C5 72°; C3-C4-C5-O6 27°; C4-C5-C7-C8 -178° | 0.23 |
| 3 | C1-O2-C3-C4 174°; O2-C3-C4-C5 -66°; C3-C4-C5-O6 -57°; C4-C5-C7-C8 180° | 0.40 |
| 4 | C1-O2-C3-C4 -179°; O2-C3-C4-C5 179°; C3-C4-C5-O6 -95°; C4-C5-C7-C8 -179° | 1.06 |
| 5 | C1-O2-C3-C4 65°; O2-C3-C4-C5 48°; C3-C4-C5-O6 -106°; C4-C5-C7-C8 -174° | 1.19 |

COCCC=O

| conformer | shape | ΔE (kcal/mol) |
| --- | --- | --- |
| 1 | C1-O2-C3-C4 180°; O2-C3-C4-C5 180°; C3-C4-C5-O6 1° | 0.00 |
| 2 | C1-O2-C3-C4 172°; O2-C3-C4-C5 -73°; C3-C4-C5-O6 -18° | 0.38 |
| 3 | C1-O2-C3-C4 67°; O2-C3-C4-C5 51°; C3-C4-C5-O6 -127° | 1.32 |
| 4 | C1-O2-C3-C4 -178°; O2-C3-C4-C5 -172°; C3-C4-C5-O6 -115° | 1.44 |
| 5 | C1-O2-C3-C4 78°; O2-C3-C4-C5 176°; C3-C4-C5-O6 1° | 1.66 |

COc1ccc(C(=O)CC(C)=O)cc1

| conformer | shape | ΔE (kcal/mol) |
| --- | --- | --- |
| 1 | C1-O2-C3-C4 -180°; C5-C6-C7-O8 8°; C6-C7-C9-C10 -83°; C7-C9-C10-C11 -74° | 0.00 |
| 2 | C1-O2-C3-C4 0°; C5-C6-C7-O8 10°; C6-C7-C9-C10 -86°; C7-C9-C10-C11 -76° | 0.23 |
| 3 | C1-O2-C3-C4 -179°; C5-C6-C7-O8 0°; C6-C7-C9-C10 -178°; C7-C9-C10-C11 -73° | 1.37 |

COc1ccc(C(=O)CC2CC2)cc1

| conformer | shape | ΔE (kcal/mol) |
| --- | --- | --- |
| 1 | C1-O2-C3-C4 0°; C5-C6-C7-O8 2°; C6-C7-C9-C10 176°; C7-C9-C10-C11 -88° | 0.00 |
| 2 | C1-O2-C3-C4 1°; C5-C6-C7-O8 -3°; C6-C7-C9-C10 -76°; C7-C9-C10-C11 -76° | 0.04 |
| 3 | C1-O2-C3-C4 -179°; C5-C6-C7-O8 3°; C6-C7-C9-C10 176°; C7-C9-C10-C11 -89° | 0.04 |
| 4 | C1-O2-C3-C4 179°; C5-C6-C7-O8 -3°; C6-C7-C9-C10 -75°; C7-C9-C10-C11 -76° | 0.06 |

COc1ccc(C(=O)CNC(C)=O)cc1

| conformer | shape | ΔE (kcal/mol) |
| --- | --- | --- |
| 1 | C1-O2-C3-C4 180°; C5-C6-C7-O8 0°; C6-C7-C9-N10 -180°; C7-C9-N10-C11 -180°; C9-N10-C11-C12 180° | 0.00 |
| 2 | C1-O2-C3-C4 -180°; C5-C6-C7-O8 0°; C6-C7-C9-N10 -180°; C7-C9-N10-C11 175°; C9-N10-C11-C12 -177° | 0.03 |
| 3 | C1-O2-C3-C4 180°; C5-C6-C7-O8 -180°; C6-C7-C9-N10 180°; C7-C9-N10-C11 179°; C9-N10-C11-C12 -180° | 0.07 |
| 4 | C1-O2-C3-C4 -179°; C5-C6-C7-O8 -180°; C6-C7-C9-N10 180°; C7-C9-N10-C11 -173°; C9-N10-C11-C12 177° | 0.10 |

COc1ccc(C(=O)Cc2cccs2)cc1

| conformer | shape | ΔE (kcal/mol) |
| --- | --- | --- |
| 1 | C1-O2-C3-C4 0°; C5-C6-C7-O8 -177°; C6-C7-C9-C10 -76°; C7-C9-C10-C11 -40° | 0.00 |
| 2 | C1-O2-C3-C4 -1°; C5-C6-C7-O8 -178°; C6-C7-C9-C10 -77°; C7-C9-C10-C11 -44° | 0.03 |
| 3 | C1-O2-C3-C4 -1°; C5-C6-C7-O8 2°; C6-C7-C9-C10 -75°; C7-C9-C10-C11 -40° | 0.06 |
| 4 | C1-O2-C3-C4 -180°; C5-C6-C7-O8 -175°; C6-C7-C9-C10 -76°; C7-C9-C10-C11 -41° | 0.06 |